Bonds broken and formed, computed (gas phase, 298.15 K, bond dissociation enthalpies in kJ/mol, ±2 kJ/mol):

NC(=O)c1nc(Cl)co1 + hydrogen, [H][H] -> NC(=O)c1ncco1 + hydrogen chloride, Cl; broken C-Cl in NC(=O)c1nc(Cl)co1 418.9, H-H in hydrogen, [H][H] 435.4; formed C-H in NC(=O)c1ncco1 499.8, Cl-H in hydrogen chloride, Cl 431.1; ΔH 854.3 - 930.9 = -76.6 kJ/mol

CCCCCC(N)=O + water, O -> NC(=O)CCO + propane, CCC; broken C-C in CCCCCC(N)=O 373.6, O-H in water, O 496.4; formed C-O in NC(=O)CCO 406.4, C-H in propane, CCC 424.1; ΔH 870.0 - 830.5 = 39.5 kJ/mol

C#Cc1cnc(C(F)(F)F)nc1 + hydrogen bromide, Br -> C#Cc1cnc(Br)nc1 + fluoroform, FC(F)F; broken C-C in C#Cc1cnc(C(F)(F)F)nc1 432.7, Br-H in hydrogen bromide, Br 364.7; formed C-Br in C#Cc1cnc(Br)nc1 326.2, C-H in fluoroform, FC(F)F 446.1; ΔH 797.4 - 772.3 = 25.1 kJ/mol